**Conformers (calculated, gas phase, atoms numbered as in the SMILES, hydrogens last, ±0.1 kcal/mol)**

**O=C(O)N([C@]1(S)CCCOC1)S(=O)(=O)[C@H]1CC[C@@H]2NC[C@@H](Br)C[C@H]12**

| conformer | shape | relative energy (kcal/mol) |
| --- | --- | --- |
| 1 | O1-C2-O3-H25 -164°; O1-C2-N4-C5 -1°; C2-N4-C5-S6 -173°; N4-C5-S6-H26 141°; C2-N4-S12-O13 -4°; N4 on C5 equatorial; S6 on C5 axial; C17 on C18 axial; Br22 on C21 axial; C15 on C24 equatorial; hydrogen bond O3-H···O13 1.61 Å | 0.00 |
| 2 | O1-C2-O3-H25 179°; O1-C2-N4-C5 4°; C2-N4-C5-S6 -70°; N4-C5-S6-H26 63°; C2-N4-S12-O13 -25°; hydrogen bond O3-H···O13 1.62 Å | 0.69 |
| 3 | O1-C2-O3-H25 -9°; O1-C2-N4-C5 -25°; C2-N4-C5-S6 -163°; N4-C5-S6-H26 132°; C2-N4-S12-O13 -8°; N4 on C5 equatorial; S6 on C5 axial; C17 on C18 axial; Br22 on C21 axial; C15 on C24 equatorial | 2.31 |
| 4 | O1-C2-O3-H25 -7°; O1-C2-N4-C5 133°; C2-N4-C5-S6 -34°; N4-C5-S6-H26 -82°; C2-N4-S12-O13 -25°; N4 on C5 equatorial; S6 on C5 axial; C17 on C18 axial; Br22 on C21 axial; C15 on C24 equatorial | 4.71 |
| 5 | O1-C2-O3-H25 -10°; O1-C2-N4-C5 -18°; C2-N4-C5-S6 75°; N4-C5-S6-H26 -66°; C2-N4-S12-O13 -27° | 5.29 |

**O=C(O)N([C@]1(S)CCCOC1)S(=O)(=O)[C@H]1CC[C@@H]2NC[C@@H](Br)C[C@@H]12**

| conformer | shape | relative energy (kcal/mol) |
| --- | --- | --- |
| 1 | O1-C2-O3-H25 -10°; O1-C2-N4-C5 -18°; C2-N4-C5-S6 -161°; N4-C5-S6-H26 136°; C2-N4-S12-O13 -158°; N4 on C5 equatorial; S6 on C5 axial; C17 on C18 equatorial; Br22 on C21 equatorial; C15 on C24 equatorial | 0.00 |
| 2 | O1-C2-O3-H25 -167°; O1-C2-N4-C5 -144°; C2-N4-C5-S6 -77°; N4-C5-S6-H26 -55°; C2-N4-S12-O13 -101°; N4 on C5 equatorial; S6 on C5 axial; C17 on C18 equatorial; Br22 on C21 equatorial; C15 on C24 equatorial | 1.80 |
| 3 | O1-C2-O3-H25 -171°; O1-C2-N4-C5 -139°; C2-N4-C5-S6 -80°; N4-C5-S6-H26 144°; C2-N4-S12-O13 147°; N4 on C5 equatorial; S6 on C5 axial; C17 on C18 equatorial; Br22 on C21 equatorial; C15 on C24 equatorial | 1.83 |
| 4 | O1-C2-O3-H25 2°; O1-C2-N4-C5 25°; C2-N4-C5-S6 33°; N4-C5-S6-H26 138°; C2-N4-S12-O13 -81°; N4 on C5 equatorial; S6 on C5 axial; C17 on C18 equatorial; Br22 on C21 equatorial; C15 on C24 equatorial | 3.45 |
| 5 | O1-C2-O3-H25 10°; O1-C2-N4-C5 24°; C2-N4-C5-S6 159°; N4-C5-S6-H26 77°; C2-N4-S12-O13 2° | 5.48 |

**O=C(O)N(/C=N/O)S(=O)(=O)c1nnc2cnncc2n1**

| conformer | shape | relative energy (kcal/mol) |
| --- | --- | --- |
| 1 | O1-C2-O3-H21 -176°; O1-C2-N4-C5 166°; C2-N4-C5-N6 14°; C5-N6-O7-H23 -179°; C2-N4-S8-O9 168°; hydrogen bond O3-H···N6 1.71 Å | 0.00 |
| 2 | O1-C2-O3-H21 -177°; O1-C2-N4-C5 167°; C2-N4-C5-N6 13°; C5-N6-O7-H23 -177°; C2-N4-S8-O9 -58°; hydrogen bond O3-H···N6 1.71 Å | 0.98 |
| 3 | O1-C2-O3-H21 -179°; O1-C2-N4-C5 -1°; C2-N4-C5-N6 -132°; C5-N6-O7-H23 179°; C2-N4-S8-O9 -16°; hydrogen bond O3-H···O9 1.71 Å | 1.99 |
| 4 | O1-C2-O3-H21 -180°; O1-C2-N4-C5 -1°; C2-N4-C5-N6 -132°; C5-N6-O7-H23 178°; C2-N4-S8-O9 -151°; hydrogen bond O3-H···O10 1.71 Å | 2.28 |